Enthalpies of isomers (calculated, gas phase, 298.15 K)

C19H24O (±0.3 kcal/mol):

| isomer | enthalpy above the lowest of these (kcal/mol) |
| --- | --- |
| C#Cc1cc([C@@H](O)[C@@H]2CC[C@@H]3CCCC[C@@H]32)ccc1C | 3.9 |
| C#Cc1cc([C@@H](O)[C@@H]2CC[C@H]3CCCC[C@@H]32)ccc1C | 2.4 |
| C#Cc1cc([C@@H](O)[C@@H]2CC[C@H]3CCCC[C@H]32)ccc1C | 1.6 |
| C#Cc1cc([C@@H](O)[C@@H]2CC[C@@H]3CCCC[C@H]32)ccc1C | 0.0 |

C6H12O2Si (±0.19 kcal/mol):

| isomer | enthalpy above the lowest of these (kcal/mol) |
| --- | --- |
| C=C([SiH3])CO/C=C\OC | 0.0 |
| C=C([SiH3])CO/C=C/OC | 0.0 |

C8H8O4S (±0.6 kcal/mol):

| isomer | enthalpy above the lowest of these (kcal/mol) |
| --- | --- |
| O=C(CS)OC(=O)Cc1ccco1 | 19.1 |
| O=C(CO)OC(=O)Cc1cccs1 | 10.5 |
| O=C(O)COC(=O)Cc1cccs1 | 0.0 |

C13H15N6O4P (±0.3 kcal/mol):

| isomer | enthalpy above the lowest of these (kcal/mol) |
| --- | --- |
| CP(C)n1ncc([N+](=O)[O-])c1C(=O)Nc1ccccc1N/C=N/O | 4.9 |
| CP(C)n1ncc([N+](=O)[O-])c1C(=O)Nc1ccccc1N/C=N\O | 0.0 |